## Geometry, computed (isolated molecules, Å, at the energy minimum)

23
C8H12NOP
H 2.45 3.40 -0.34
H 0.58 1.13 -3.14
H -0.97 1.57 -0.02
C 0.91 -1.24 -0.06
C -0.68 0.54 0.13
H -2.06 -4.40 1.56
C -1.24 -1.67 0.92
H 1.89 -1.60 -0.36
C 0.02 -2.12 0.53
H 0.84 2.99 0.28
N -2.22 -2.53 1.45
H -2.56 0.03 1.02
H 0.29 -3.15 0.70
C 0.59 0.10 -0.27
O -1.66 -3.68 2.06
H 2.29 2.31 1.03
H 1.43 2.67 -2.93
C 1.84 2.61 0.09
C -1.58 -0.33 0.72
C 0.83 1.91 -2.42
P 1.84 1.18 -1.07
H -2.74 -2.06 2.18
H -0.09 2.37 -2.06

Structure: CP(C)c1ccc(NO)cc1

13
C5H5F3
H -2.71 1.62 -1.07
H 1.20 0.79 -0.34
H -2.33 2.62 0.45
C -2.16 1.73 -0.14
F 1.16 -2.42 0.24
H -0.82 -0.91 1.28
C 1.40 -1.31 -0.46
C -0.48 -0.10 0.66
F 2.71 -1.28 -0.73
C 0.98 -0.07 0.29
C -1.33 0.81 0.26
F 0.76 -1.43 -1.63
H 1.60 -0.03 1.18

Structure: C=C=CCC(F)(F)F

30
C13H15FO
C 0.98 2.24 2.55
H 0.37 -2.17 -1.94
C 1.31 -2.02 -1.40
H 2.83 -0.35 -3.75
H -1.87 -0.32 2.11
C -1.07 0.39 2.23
H -1.87 1.21 4.06
C 1.98 -0.56 -3.11
C 1.14 -1.02 -0.30
H -3.44 -0.22 -0.47
H -1.68 -1.93 -0.12
C -1.08 1.24 3.33
C -0.02 -0.52 0.15
H 1.77 1.45 0.73
H -2.18 1.10 -0.42
C -1.33 -0.94 -0.43
H 1.76 2.98 2.68
H -2.24 -1.26 -2.44
C -2.42 0.07 -0.66
C -0.05 2.15 3.46
O 2.35 -1.66 -2.29
H -1.00 0.08 -2.36
C 0.98 1.38 1.46
H 2.07 -0.74 0.19
C -1.71 -0.54 -1.83
H 1.11 -0.80 -3.72
C -0.03 0.43 1.29
F -0.05 2.99 4.52
H 1.61 -2.98 -0.98
H 1.76 0.33 -2.51

Structure: COC/C=C(/c1ccc(F)cc1)C1CC1

12
C2H7N3
C -1.62 0.73 -0.64
N -1.14 0.85 0.75
H 2.52 -0.20 0.95
H -0.91 1.19 -1.33
H -2.57 1.24 -0.70
H 0.97 0.28 -0.78
H -1.75 -0.31 -0.92
N -0.05 0.33 1.06
H 1.75 -1.56 1.34
H 0.12 -1.21 -0.36
N 1.95 -0.94 0.57
C 0.73 -0.40 0.04

Structure: C/N=N\CN